Isomers (computed, isolated molecules, 298.15 K)

C10H18O3Si (±3 kJ/mol):

isomer,relative enthalpy (kJ/mol)
CC(=O)O[C@@H]1CC[C@H]([Si](C)(C)C)C1=O,0.0
COC(=O)[C@@H]1CC[C@H]([Si](C)(C)C)C1=O,9.7
C=C(C)CC(=O)OC(=O)C[Si](C)(C)C,24.0
CC(=O)C/C(O)=C/C(=O)C[Si](C)(C)C,26.2
CC(=O)CC(=O)CCC(=O)[Si](C)(C)C,77.8

C8H9F (±0.8 kJ/mol):

isomer,relative enthalpy (kJ/mol)
C=C[C@H]1C=C[C@H](F)C=C1,0.0
C=C[C@H]1C=C[C@@H](F)C=C1,0.6

C14H18O2S (±1.1 kJ/mol):

isomer,relative enthalpy (kJ/mol)
COc1ccc([C@@H]2CCC=C[C@H]2[S@](C)=O)cc1,0.0
COc1ccc([C@@H]2CCC=C[C@H]2[S@@](C)=O)cc1,0.5
COc1ccc([C@@H]2CCC=C[C@@H]2[S@](C)=O)cc1,3.2
COc1ccc([C@@H]2CCC=C[C@@H]2[S@@](C)=O)cc1,9.1

C4H9NS (±0.7 kJ/mol):

isomer,relative enthalpy (kJ/mol)
CS/C=C\CN,0.0
CS/C=C/CN,3.1